# Conformers (calculated, isolated molecules, atoms numbered as in the SMILES, hydrogens last, ±0.004 eV)

## CCOC[Si@@](C)(CF)[C@@H]1NC[C@H](Cl)C[C@H]1C(=O)OC

| conformer | shape | relative energy (eV) |
| --- | --- | --- |
| 1 | C1-C2-O3-C4 179°; C2-O3-C4-Si5 176°; O3-C4-Si5-C6 156°; C4-Si5-C7-F8 63°; C4-Si5-C9-N10 41°; Si5 on C9 equatorial; Cl13 on C12 axial; C16 on C15 equatorial; hydrogen bond N10-H···O3 2.23 Å | 0.000 |
| 2 | C1-C2-O3-C4 170°; C2-O3-C4-Si5 -95°; O3-C4-Si5-C6 66°; C4-Si5-C7-F8 164°; C4-Si5-C9-N10 -80°; Si5 on C9 equatorial; Cl13 on C12 axial; C16 on C15 equatorial | 0.183 |
| 3 | C1-C2-O3-C4 -76°; C2-O3-C4-Si5 170°; O3-C4-Si5-C6 174°; C4-Si5-C7-F8 69°; C4-Si5-C9-N10 177°; Si5 on C9 equatorial; Cl13 on C12 axial; C16 on C15 equatorial | 0.198 |
| 4 | C1-C2-O3-C4 -175°; C2-O3-C4-Si5 98°; O3-C4-Si5-C6 -47°; C4-Si5-C7-F8 -163°; C4-Si5-C9-N10 -147°; Si5 on C9 equatorial; Cl13 on C12 axial; C16 on C15 equatorial | 0.208 |
| 5 | C1-C2-O3-C4 -180°; C2-O3-C4-Si5 179°; O3-C4-Si5-C6 56°; C4-Si5-C7-F8 174°; C4-Si5-C9-N10 -169°; Si5 on C9 axial; Cl13 on C12 equatorial; C16 on C15 axial | 0.235 |

## CCOC[Si@@](C)(CF)[C@H]1NC[C@@H](Cl)C[C@@H]1C(=O)OC

| conformer | shape | relative energy (eV) |
| --- | --- | --- |
| 1 | C1-C2-O3-C4 178°; C2-O3-C4-Si5 -76°; O3-C4-Si5-C6 102°; C4-Si5-C7-F8 -68°; C4-Si5-C9-N10 159°; Si5 on C9 equatorial; Cl13 on C12 axial; C16 on C15 equatorial | 0.000 |
| 2 | C1-C2-O3-C4 67°; C2-O3-C4-Si5 159°; O3-C4-Si5-C6 41°; C4-Si5-C7-F8 70°; C4-Si5-C9-N10 32°; Si5 on C9 equatorial; Cl13 on C12 axial; C16 on C15 equatorial | 0.007 |
| 3 | C1-C2-O3-C4 177°; C2-O3-C4-Si5 -106°; O3-C4-Si5-C6 58°; C4-Si5-C7-F8 79°; C4-Si5-C9-N10 -164°; Si5 on C9 equatorial; Cl13 on C12 axial; C16 on C15 equatorial | 0.035 |
| 4 | C1-C2-O3-C4 -79°; C2-O3-C4-Si5 174°; O3-C4-Si5-C6 46°; C4-Si5-C7-F8 -60°; C4-Si5-C9-N10 23°; Si5 on C9 equatorial; Cl13 on C12 axial; C16 on C15 equatorial | 0.039 |
| 5 | C1-C2-O3-C4 -178°; C2-O3-C4-Si5 77°; O3-C4-Si5-C6 -92°; C4-Si5-C7-F8 -73°; C4-Si5-C9-N10 68°; Si5 on C9 equatorial; Cl13 on C12 axial; C16 on C15 equatorial | 0.045 |

## CCOC[Si@@](C)(CNC)[C@@]1(Cl)CCC[C@@H]2N[C@H](Cl)N[C@@]21Cl

| conformer | shape | relative energy (eV) |
| --- | --- | --- |
| 1 | C1-C2-O3-C4 -71°; C2-O3-C4-Si5 -172°; O3-C4-Si5-C6 -46°; C4-Si5-C7-N8 72°; Si5-C7-N8-C9 -171°; hydrogen bond N19-H···N8 1.95 Å | 0.000 |
| 2 | C1-C2-O3-C4 176°; C2-O3-C4-Si5 -81°; O3-C4-Si5-C6 80°; C4-Si5-C7-N8 160°; Si5-C7-N8-C9 171°; hydrogen bond N19-H···O3 1.90 Å | 0.106 |
| 3 | C1-C2-O3-C4 -179°; C2-O3-C4-Si5 -178°; O3-C4-Si5-C6 66°; C4-Si5-C7-N8 -51°; Si5-C7-N8-C9 93°; hydrogen bond N19-H···O3 2.01 Å | 0.134 |
| 4 | C1-C2-O3-C4 179°; C2-O3-C4-Si5 178°; O3-C4-Si5-C6 168°; C4-Si5-C7-N8 -38°; Si5-C7-N8-C9 97° | 0.189 |
| 5 | C1-C2-O3-C4 75°; C2-O3-C4-Si5 -180°; O3-C4-Si5-C6 61°; C4-Si5-C7-N8 -29°; Si5-C7-N8-C9 -77°; hydrogen bond N19-H···O3 1.90 Å | 0.306 |